Conformers (computed, isolated molecules, atoms numbered as in the SMILES, hydrogens last, ±0.4 kJ/mol)

CC(C)(C)c1cc(-c2ccccc2)ccn1

conformer: shape | relative energy (kJ/mol)
1: C1-C2-C5-C6 -1°; C6-C7-C8-C9 143° | 0.00
2: C1-C2-C5-C6 66°; C6-C7-C8-C9 -36° | 3.91

CC(C)(C)c1cc(C#N)ccn1

1: C1-C2-C5-C6 0° | 0.00
2: C1-C2-C5-C6 -180° | 3.72

CC(C)(C)c1cc(Cc2ccccc2)ccn1

1: C1-C2-C5-C6 122°; C6-C7-C8-C9 54°; C7-C8-C9-C10 65° | 0.00
2: C1-C2-C5-C6 1°; C6-C7-C8-C9 55°; C7-C8-C9-C10 61° | 0.03
3: C1-C2-C5-C6 3°; C6-C7-C8-C9 60°; C7-C8-C9-C10 -133° | 0.37
4: C1-C2-C5-C6 -1°; C6-C7-C8-C9 -123°; C7-C8-C9-C10 61° | 0.80
5: C1-C2-C5-C6 126°; C6-C7-C8-C9 -169°; C7-C8-C9-C10 83° | 1.10

CC(C)(C)c1cc(F)ccn1

1: C1-C2-C5-C6 120° | 0.00
2: C1-C2-C5-C6 -180° | 4.03